## Dissociation curves, computed (gas phase, molecules kept rigid in the shapes that they have in contact, zero with the same shapes far apart, ±0.4 kJ/mol)

### methane, C and acrolein, C=CC=O, C···C

distance (Å)  interaction energy (kJ/mol)
3.20          -1
3.40          -5
3.60          -5
3.80          -5
4.00          -4
4.30          -3
4.60          -2
5.10          -1
5.60          -1
6.60          0
7.60          0
9.60          0

### hydrogen peroxide, OO and butane, CCCC, H···C

distance (Å)  interaction energy (kJ/mol)
2.22          -4
2.42          -8
2.62          -9
2.82          -9
3.02          -8
3.32          -6
3.62          -4
4.12          -2
4.62          -1
5.62          -1
6.62          0
8.62          0